# Bond dissociation enthalpy by substituent (calculated, gas phase, 298.15 K, ±2 kJ/mol)

{"substituent": "vinyl", "molecule": "C=CCCCP(=O)(OC)OC", "product": "C=C[CH]CCP(=O)(OC)OC + [H]", "bond_dissociation_enthalpy_kj_per_mol": 361.7}
{"substituent": "formyl", "molecule": "COP(=O)(CCCC=O)OC", "product": "COP(=O)(CC[CH]C=O)OC + [H]", "bond_dissociation_enthalpy_kj_per_mol": 385.9}
{"substituent": "methylthio", "molecule": "COP(=O)(CCCSC)OC", "product": "COP(=O)(CC[CH]SC)OC + [H]", "bond_dissociation_enthalpy_kj_per_mol": 390.0}
{"substituent": "methoxy", "molecule": "COCCCP(=O)(OC)OC", "product": "CO[CH]CCP(=O)(OC)OC + [H]", "bond_dissociation_enthalpy_kj_per_mol": 401.8}
{"substituent": "cyclopropyl", "molecule": "COP(=O)(CCCC1CC1)OC", "product": "COP(=O)(CC[CH]C1CC1)OC + [H]", "bond_dissociation_enthalpy_kj_per_mol": 405.4}
{"substituent": "methylsulfonyl", "molecule": "COP(=O)(CCCS(C)(=O)=O)OC", "product": "COP(=O)(CC[CH]S(C)(=O)=O)OC + [H]", "bond_dissociation_enthalpy_kj_per_mol": 415.2}
{"substituent": "isopropyl", "molecule": "COP(=O)(CCCC(C)C)OC", "product": "COP(=O)(CC[CH]C(C)C)OC + [H]", "bond_dissociation_enthalpy_kj_per_mol": 415.7}
{"substituent": "H", "molecule": "CCCP(=O)(OC)OC", "product": "[CH2]CCP(=O)(OC)OC + [H]", "bond_dissociation_enthalpy_kj_per_mol": 426.0}

{"substituent": "aminomethyl", "molecule": "NCc1cccc(C(=O)NCC(=O)O)c1", "product": "NCc1c[c]cc(C(=O)NCC(=O)O)c1 + [H]", "bond_dissociation_enthalpy_kj_per_mol": 469.5}
{"substituent": "amino", "molecule": "Nc1cccc(C(=O)NCC(=O)O)c1", "product": "Nc1c[c]cc(C(=O)NCC(=O)O)c1 + [H]", "bond_dissociation_enthalpy_kj_per_mol": 471.1}
{"substituent": "tert-butyl", "molecule": "CC(C)(C)c1cccc(C(=O)NCC(=O)O)c1", "product": "CC(C)(C)c1c[c]cc(C(=O)NCC(=O)O)c1 + [H]", "bond_dissociation_enthalpy_kj_per_mol": 471.1}
{"substituent": "cyclopropyl", "molecule": "O=C(O)CNC(=O)c1cccc(C2CC2)c1", "product": "O=C(O)CNC(=O)c1c[c]cc(C2CC2)c1 + [H]", "bond_dissociation_enthalpy_kj_per_mol": 471.7}
{"substituent": "ethyl", "molecule": "CCc1cccc(C(=O)NCC(=O)O)c1", "product": "CCc1c[c]cc(C(=O)NCC(=O)O)c1 + [H]", "bond_dissociation_enthalpy_kj_per_mol": 471.8}
{"substituent": "hydroxymethyl", "molecule": "O=C(O)CNC(=O)c1cccc(CO)c1", "product": "O=C(O)CNC(=O)c1c[c]cc(CO)c1 + [H]", "bond_dissociation_enthalpy_kj_per_mol": 472.0}
{"substituent": "H", "molecule": "O=C(O)CNC(=O)c1ccccc1", "product": "O=C(O)CNC(=O)c1c[c]ccc1 + [H]", "bond_dissociation_enthalpy_kj_per_mol": 472.1}
{"substituent": "methoxy", "molecule": "COc1cccc(C(=O)NCC(=O)O)c1", "product": "COc1c[c]cc(C(=O)NCC(=O)O)c1 + [H]", "bond_dissociation_enthalpy_kj_per_mol": 472.3}
{"substituent": "vinyl", "molecule": "C=Cc1cccc(C(=O)NCC(=O)O)c1", "product": "C=Cc1c[c]cc(C(=O)NCC(=O)O)c1 + [H]", "bond_dissociation_enthalpy_kj_per_mol": 472.4}
{"substituent": "acetamido", "molecule": "CC(=O)Nc1cccc(C(=O)NCC(=O)O)c1", "product": "CC(=O)Nc1c[c]cc(C(=O)NCC(=O)O)c1 + [H]", "bond_dissociation_enthalpy_kj_per_mol": 472.5}
{"substituent": "hydroxy", "molecule": "O=C(O)CNC(=O)c1cccc(O)c1", "product": "O=C(O)CNC(=O)c1c[c]cc(O)c1 + [H]", "bond_dissociation_enthalpy_kj_per_mol": 472.8}
{"substituent": "mercapto", "molecule": "O=C(O)CNC(=O)c1cccc(S)c1", "product": "O=C(O)CNC(=O)c1c[c]cc(S)c1 + [H]", "bond_dissociation_enthalpy_kj_per_mol": 472.8}
{"substituent": "acetyl", "molecule": "CC(=O)c1cccc(C(=O)NCC(=O)O)c1", "product": "CC(=O)c1c[c]cc(C(=O)NCC(=O)O)c1 + [H]", "bond_dissociation_enthalpy_kj_per_mol": 472.8}
{"substituent": "chloro", "molecule": "O=C(O)CNC(=O)c1cccc(Cl)c1", "product": "O=C(O)CNC(=O)c1c[c]cc(Cl)c1 + [H]", "bond_dissociation_enthalpy_kj_per_mol": 473.1}
{"substituent": "carbamoyl", "molecule": "NC(=O)c1cccc(C(=O)NCC(=O)O)c1", "product": "NC(=O)c1c[c]cc(C(=O)NCC(=O)O)c1 + [H]", "bond_dissociation_enthalpy_kj_per_mol": 473.4}
{"substituent": "formyl", "molecule": "O=Cc1cccc(C(=O)NCC(=O)O)c1", "product": "O=Cc1c[c]cc(C(=O)NCC(=O)O)c1 + [H]", "bond_dissociation_enthalpy_kj_per_mol": 473.4}
{"substituent": "methylsulfonyl", "molecule": "CS(=O)(=O)c1cccc(C(=O)NCC(=O)O)c1", "product": "CS(=O)(=O)c1c[c]cc(C(=O)NCC(=O)O)c1 + [H]", "bond_dissociation_enthalpy_kj_per_mol": 474.3}
{"substituent": "trifluoromethyl", "molecule": "O=C(O)CNC(=O)c1cccc(C(F)(F)F)c1", "product": "O=C(O)CNC(=O)c1c[c]cc(C(F)(F)F)c1 + [H]", "bond_dissociation_enthalpy_kj_per_mol": 474.8}
{"substituent": "cyano", "molecule": "N#Cc1cccc(C(=O)NCC(=O)O)c1", "product": "N#Cc1c[c]cc(C(=O)NCC(=O)O)c1 + [H]", "bond_dissociation_enthalpy_kj_per_mol": 475.1}
{"substituent": "nitro", "molecule": "O=C(O)CNC(=O)c1cccc([N+](=O)[O-])c1", "product": "O=C(O)CNC(=O)c1c[c]cc([N+](=O)[O-])c1 + [H]", "bond_dissociation_enthalpy_kj_per_mol": 475.5}

{"substituent": "dimethylamino", "molecule": "CN(C)CCc1cccc(C(N)=O)c1", "product": "CN(C)CCc1[c]c(C(N)=O)ccc1 + [H]", "bond_dissociation_enthalpy_kj_per_mol": 458.7}
{"substituent": "vinyl", "molecule": "C=CCCc1cccc(C(N)=O)c1", "product": "C=CCCc1[c]c(C(N)=O)ccc1 + [H]", "bond_dissociation_enthalpy_kj_per_mol": 461.3}
{"substituent": "acetoxy", "molecule": "CC(=O)OCCc1cccc(C(N)=O)c1", "product": "CC(=O)OCCc1[c]c(C(N)=O)ccc1 + [H]", "bond_dissociation_enthalpy_kj_per_mol": 462.3}
{"substituent": "aminomethyl", "molecule": "NCCCc1cccc(C(N)=O)c1", "product": "NCCCc1[c]c(C(N)=O)ccc1 + [H]", "bond_dissociation_enthalpy_kj_per_mol": 463.0}
{"substituent": "ethyl", "molecule": "CCCCc1cccc(C(N)=O)c1", "product": "CCCCc1[c]c(C(N)=O)ccc1 + [H]", "bond_dissociation_enthalpy_kj_per_mol": 463.1}
{"substituent": "isopropyl", "molecule": "CC(C)CCc1cccc(C(N)=O)c1", "product": "CC(C)CCc1[c]c(C(N)=O)ccc1 + [H]", "bond_dissociation_enthalpy_kj_per_mol": 463.2}
{"substituent": "acetyl", "molecule": "CC(=O)CCc1cccc(C(N)=O)c1", "product": "CC(=O)CCc1[c]c(C(N)=O)ccc1 + [H]", "bond_dissociation_enthalpy_kj_per_mol": 463.3}
{"substituent": "methyl", "molecule": "CCCc1cccc(C(N)=O)c1", "product": "CCCc1[c]c(C(N)=O)ccc1 + [H]", "bond_dissociation_enthalpy_kj_per_mol": 463.3}
{"substituent": "tert-butyl", "molecule": "CC(C)(C)CCc1cccc(C(N)=O)c1", "product": "CC(C)(C)CCc1[c]c(C(N)=O)ccc1 + [H]", "bond_dissociation_enthalpy_kj_per_mol": 463.4}
{"substituent": "nitro", "molecule": "NC(=O)c1cccc(CC[N+](=O)[O-])c1", "product": "NC(=O)c1[c]c(CC[N+](=O)[O-])ccc1 + [H]", "bond_dissociation_enthalpy_kj_per_mol": 463.4}
{"substituent": "cyclopropyl", "molecule": "NC(=O)c1cccc(CCC2CC2)c1", "product": "NC(=O)c1[c]c(CCC2CC2)ccc1 + [H]", "bond_dissociation_enthalpy_kj_per_mol": 463.5}
{"substituent": "acetamido", "molecule": "CC(=O)NCCc1cccc(C(N)=O)c1", "product": "CC(=O)NCCc1[c]c(C(N)=O)ccc1 + [H]", "bond_dissociation_enthalpy_kj_per_mol": 463.5}
{"substituent": "methylthio", "molecule": "CSCCc1cccc(C(N)=O)c1", "product": "CSCCc1[c]c(C(N)=O)ccc1 + [H]", "bond_dissociation_enthalpy_kj_per_mol": 463.6}
{"substituent": "benzyl", "molecule": "NC(=O)c1cccc(CCCc2ccccc2)c1", "product": "NC(=O)c1[c]c(CCCc2ccccc2)ccc1 + [H]", "bond_dissociation_enthalpy_kj_per_mol": 463.9}
{"substituent": "amino", "molecule": "NCCc1cccc(C(N)=O)c1", "product": "NCCc1[c]c(C(N)=O)ccc1 + [H]", "bond_dissociation_enthalpy_kj_per_mol": 464.2}
{"substituent": "bromo", "molecule": "NC(=O)c1cccc(CCBr)c1", "product": "NC(=O)c1[c]c(CCBr)ccc1 + [H]", "bond_dissociation_enthalpy_kj_per_mol": 464.4}
{"substituent": "formyl", "molecule": "NC(=O)c1cccc(CCC=O)c1", "product": "NC(=O)c1[c]c(CCC=O)ccc1 + [H]", "bond_dissociation_enthalpy_kj_per_mol": 464.5}
{"substituent": "trifluoromethyl", "molecule": "NC(=O)c1cccc(CCC(F)(F)F)c1", "product": "NC(=O)c1[c]c(CCC(F)(F)F)ccc1 + [H]", "bond_dissociation_enthalpy_kj_per_mol": 464.9}
{"substituent": "fluoro", "molecule": "NC(=O)c1cccc(CCF)c1", "product": "NC(=O)c1[c]c(CCF)ccc1 + [H]", "bond_dissociation_enthalpy_kj_per_mol": 465.4}
{"substituent": "methylsulfonyl", "molecule": "CS(=O)(=O)CCc1cccc(C(N)=O)c1", "product": "CS(=O)(=O)CCc1[c]c(C(N)=O)ccc1 + [H]", "bond_dissociation_enthalpy_kj_per_mol": 465.8}